# Conformers of COC(=O)C1CNCNC1, calculated (gas phase, atoms numbered as in the SMILES, hydrogens last, ±0.1 kcal/mol)

{"conformer": "1", "shape": "C1-O2-C3-O4 1°; O2-C3-C5-C6 94°; C3 on C5 equatorial", "relative_energy_kcal_per_mol": 0.00}
{"conformer": "2", "shape": "C1-O2-C3-O4 -1°; O2-C3-C5-C6 173°; C3 on C5 equatorial", "relative_energy_kcal_per_mol": 0.12}
{"conformer": "3", "shape": "C1-O2-C3-O4 0°; O2-C3-C5-C6 -59°; C3 on C5 equatorial", "relative_energy_kcal_per_mol": 0.53}
{"conformer": "4", "shape": "C1-O2-C3-O4 0°; O2-C3-C5-C6 -66°", "relative_energy_kcal_per_mol": 6.38}